**Computed geometry (gas phase, Å, at the energy minimum)**

22
C8H12O2
C 1.264 3.461 0.777
H -0.140 0.645 -2.402
H -0.795 -1.197 0.876
H 1.671 4.285 0.203
H -1.347 -3.621 0.722
O 0.321 2.818 -0.086
H 0.516 -1.580 -1.914
C 0.699 -2.779 0.544
H 0.770 3.823 1.674
C -0.051 -1.034 -1.166
H 2.050 2.765 1.061
C -0.432 0.214 -1.454
H 0.884 -2.853 1.604
H 1.566 -2.923 -0.084
C -1.227 1.096 -0.523
C -0.315 -1.757 0.087
H -1.950 0.517 0.046
H -1.754 1.857 -1.095
C -0.313 1.771 0.467
C -0.625 -3.234 0.020
O -0.136 1.412 1.604
H -0.654 -3.685 -0.961

Structure: COC(=O)C/C=C\C1CC1

17
C6H8O3
C -1.290 3.146 1.361
O 1.060 -1.999 -0.529
C 1.694 -2.489 -1.719
C -0.724 1.799 1.495
H -1.426 1.179 -0.377
H 0.318 -0.645 1.408
H -0.182 1.580 2.407
C 0.304 -0.910 -0.713
C -0.886 0.899 0.520
C -0.367 -0.498 0.576
O -1.197 4.006 2.209
H 0.945 -2.777 -2.452
H 2.274 -3.348 -1.404
H 2.336 -1.724 -2.145
H -1.825 3.339 0.414
O 0.163 -0.359 -1.774
H -1.196 -1.198 0.723

Structure: COC(=O)C/C=C/C=O

17
C6H8O3
H 1.921 -2.373 1.901
H -3.080 2.113 -0.171
H 0.343 -0.573 1.942
H 2.924 -3.300 -0.102
C -0.789 0.880 0.155
H -0.238 -0.867 -0.927
H -2.504 2.887 -1.674
C 0.732 -0.908 0.988
C -2.219 2.515 -0.698
C 0.215 -0.182 -0.210
H -1.772 3.305 -0.100
C 2.222 -2.463 -0.254
C 1.618 -1.916 0.969
H 1.027 0.285 -0.769
O 1.997 -2.056 -1.377
O -1.261 1.479 -0.946
O -1.135 1.172 1.272

Structure: COC(=O)C/C=C\C=O

20
C6H11NO2
C 1.619 0.562 -0.528
H 2.013 -0.609 1.234
C 0.999 1.586 -1.118
H 2.485 0.129 -1.013
N -1.445 1.898 -1.427
H 1.397 1.944 -2.062
H 0.827 0.651 1.471
H -0.789 -3.708 2.196
C 1.188 -0.089 0.754
H -1.315 2.181 -2.390
C -0.981 -2.983 1.414
H -1.532 0.889 -1.427
O 0.107 -2.053 1.478
H -1.924 -2.471 1.587
C -0.259 2.252 -0.643
O -0.828 -0.976 -0.251
H -0.463 1.994 0.395
C 0.049 -1.068 0.570
H -1.009 -3.463 0.440
H -0.141 3.336 -0.681

Structure: COC(=O)C/C=C\CN

19
C6H10O3
C -0.758 -1.873 -0.383
C -1.497 -2.537 -1.498
H -0.012 -2.472 0.130
H 2.607 3.267 2.049
H -0.122 -2.211 -2.827
H 2.554 2.905 0.301
C -0.947 -0.600 -0.037
C 0.468 1.352 0.608
H -0.880 0.362 1.877
H -1.675 -0.002 -0.574
H 0.548 -0.575 1.503
H -2.258 -1.859 -1.895
O 0.279 1.904 -0.444
C -0.204 0.080 1.065
H 1.238 3.826 1.046
O -0.616 -2.977 -2.526
H -1.998 -3.439 -1.148
C 1.967 3.036 1.206
O 1.306 1.812 1.550

Structure: COC(=O)C/C=C/CO

15
C5H7FO2
H -1.090 -0.642 -0.961
H 2.761 -1.400 0.563
H -0.599 0.976 -1.402
H -1.343 1.748 1.011
O 1.083 0.518 1.041
H 3.273 0.050 -0.315
C 0.666 0.071 0.005
C 2.749 -0.898 -0.401
C -2.829 0.324 0.707
C -1.650 0.870 0.461
H -3.231 -0.559 0.231
O 1.399 -0.681 -0.831
F -3.672 0.846 1.611
C -0.718 0.297 -0.554
H 3.201 -1.520 -1.164

Structure: COC(=O)C/C=C/F